Calculated conformers (isolated molecules, atoms numbered as in the SMILES, hydrogens last, machine-learned potential, ±0.4 kJ/mol)

C[C@@H](CCC(C)(C)C)C(=O)N=[N+]=[N-]

conformer,shape,energy above the lowest (kJ/mol)
1,C1-C2-C3-C4 -174°; C2-C3-C4-C5 -178°; C3-C4-C5-C6 -60°; C1-C2-C9-O10 -92°; C2-C9-N11-N12 -177°,0.0
2,C1-C2-C3-C4 -179°; C2-C3-C4-C5 -180°; C3-C4-C5-C6 62°; C1-C2-C9-O10 114°; C2-C9-N11-N12 180°,0.9
3,C1-C2-C3-C4 -65°; C2-C3-C4-C5 -176°; C3-C4-C5-C6 62°; C1-C2-C9-O10 -22°; C2-C9-N11-N12 177°,2.7
4,C1-C2-C3-C4 -65°; C2-C3-C4-C5 -173°; C3-C4-C5-C6 -59°; C1-C2-C9-O10 -106°; C2-C9-N11-N12 -178°,3.8
5,C1-C2-C3-C4 54°; C2-C3-C4-C5 173°; C3-C4-C5-C6 -64°; C1-C2-C9-O10 -132°; C2-C9-N11-N12 178°,5.7

C=C(CO/C=C\c1ccc(F)cc1)C(F)(F)F

conformer,shape,energy above the lowest (kJ/mol)
1,C1-C2-C3-O4 -6°; C2-C3-O4-C5 -81°; C3-O4-C5-C6 158°; C5-C6-C7-C8 -173°; C1-C2-C14-F15 116°,0.0
2,C1-C2-C3-O4 5°; C2-C3-O4-C5 80°; C3-O4-C5-C6 -168°; C5-C6-C7-C8 -2°; C1-C2-C14-F15 5°,0.1
3,C1-C2-C3-O4 7°; C2-C3-O4-C5 -166°; C3-O4-C5-C6 180°; C5-C6-C7-C8 15°; C1-C2-C14-F15 -116°,4.3
4,C1-C2-C3-O4 4°; C2-C3-O4-C5 -178°; C3-O4-C5-C6 -179°; C5-C6-C7-C8 -176°; C1-C2-C14-F15 122°,4.4
5,C1-C2-C3-O4 122°; C2-C3-O4-C5 173°; C3-O4-C5-C6 175°; C5-C6-C7-C8 7°; C1-C2-C14-F15 16°,7.3

CN(C)c1cccc2ccc(N)cc12

conformer,shape,energy above the lowest (kJ/mol)
1,C1-N2-C4-C5 -108°; C10-C11-N12-H26 -31°,0.0
2,C1-N2-C4-C5 107°; C10-C11-N12-H26 -30°,0.9
3,C1-N2-C4-C5 111°; C10-C11-N12-H26 -159°,19.5

C#Cc1c(S[C@@H](NO)c2cncs2)cc2c(c1C=O)CCS2

conformer,shape,energy above the lowest (kJ/mol)
1,C3-C4-S5-C6 88°; C4-S5-C6-N7 -69°; S5-C6-N7-O8 -68°; C6-N7-O8-H26 103°; S5-C6-C9-C10 85°,0.0
2,C3-C4-S5-C6 -70°; C4-S5-C6-N7 -168°; S5-C6-N7-O8 78°; C6-N7-O8-H26 -113°; S5-C6-C9-C10 106°,7.0
3,C3-C4-S5-C6 73°; C4-S5-C6-N7 76°; S5-C6-N7-O8 -163°; C6-N7-O8-H26 -116°; S5-C6-C9-C10 102°,7.4
4,C3-C4-S5-C6 71°; C4-S5-C6-N7 78°; S5-C6-N7-O8 -160°; C6-N7-O8-H26 -116°; S5-C6-C9-C10 -93°,8.5
5,C3-C4-S5-C6 -93°; C4-S5-C6-N7 -99°; S5-C6-N7-O8 62°; C6-N7-O8-H26 127°; S5-C6-C9-C10 91°,10.2

NS(=O)(=O)c1ccnc(B(O)O)c1S

conformer,shape,energy above the lowest (kJ/mol)
1,H15-N1-S2-O3 -53°; N1-S2-C5-C6 116°; N8-C9-B10-O11 171°; C9-B10-O11-H19 -1°; C9-B10-O12-H20 2°; hydrogen bond O12-H···N8 2.10 Å,0.0
2,H15-N1-S2-O3 -144°; N1-S2-C5-C6 116°; N8-C9-B10-O11 -173°; C9-B10-O11-H19 178°; C9-B10-O12-H20 -1°; hydrogen bond O12-H···N8 2.12 Å,1.5
3,H15-N1-S2-O3 13°; N1-S2-C5-C6 -114°; N8-C9-B10-O11 -165°; C9-B10-O11-H19 3°; C9-B10-O12-H20 -3°; hydrogen bond O12-H···N8 2.14 Å,11.0
4,H15-N1-S2-O3 44°; N1-S2-C5-C6 118°; N8-C9-B10-O11 63°; C9-B10-O11-H19 -177°; C9-B10-O12-H20 -179°,26.8
5,H15-N1-S2-O3 3°; N1-S2-C5-C6 -14°; N8-C9-B10-O11 -118°; C9-B10-O11-H19 178°; C9-B10-O12-H20 -177°,47.2

O/N=C\c1ccccc1OCc1ccccc1

conformer,shape,energy above the lowest (kJ/mol)
1,H18-O1-N2-C3 -178°; N2-C3-C4-C5 -20°; C8-C9-O10-C11 -3°; C9-O10-C11-C12 74°; O10-C11-C12-C13 27°,0.0
2,H18-O1-N2-C3 -177°; N2-C3-C4-C5 -25°; C8-C9-O10-C11 -3°; C9-O10-C11-C12 74°; O10-C11-C12-C13 28°,0.1
3,H18-O1-N2-C3 -177°; N2-C3-C4-C5 -22°; C8-C9-O10-C11 2°; C9-O10-C11-C12 177°; O10-C11-C12-C13 142°,1.7
4,H18-O1-N2-C3 179°; N2-C3-C4-C5 -119°; C8-C9-O10-C11 0°; C9-O10-C11-C12 73°; O10-C11-C12-C13 20°,6.8